Conformers of C=C(C)/C=C/CC(C)(C)C (computed, isolated molecules, atoms numbered as in the SMILES, hydrogens last, machine-learned potential, ±0.1 kcal/mol):

| conformer | shape | relative energy (kcal/mol) |
| --- | --- | --- |
| 1 | C1-C2-C4-C5 180°; C4-C5-C6-C7 114°; C5-C6-C7-C8 60° | 0.00 |
| 2 | C1-C2-C4-C5 -38°; C4-C5-C6-C7 -117°; C5-C6-C7-C8 -180° | 3.01 |
| 3 | C1-C2-C4-C5 38°; C4-C5-C6-C7 -112°; C5-C6-C7-C8 -59° | 3.02 |
| 4 | C1-C2-C4-C5 -180°; C4-C5-C6-C7 0°; C5-C6-C7-C8 62° | 3.87 |